Computed proton affinities (gas phase, 298.15 K, machine-learned potential, ±1.9 kJ/mol):

CSc1cc(C(C)(C)C)[nH]n1

ion formed: atom, proton affinity (kJ/mol)
CSc1cc(C(C)(C)C)[nH][nH+]1: N, 938
C[SH+]c1cc(C(C)(C)C)[nH]n1: S, 858

O=CC1COC(Cl)C1

[OH+]=CC1COC(Cl)C1: O, 792
O=CC1C[OH+]C(Cl)C1: O, 791

CC(=O)C=CN(C)C

CC(=[OH+])C=CN(C)C: O, 971
CC(=O)C=C[NH+](C)C: N, 882